Conformers of Nc1ccc([C@H]2CC[C@H](OC(F)(F)F)CC2)cc1 (calculated, isolated molecules, atoms numbered as in the SMILES, hydrogens last, machine-learned potential, ±0.4 kJ/mol)

conformer	shape	energy above the lowest (kJ/mol)
1	H19-N1-C2-C3 155°; C4-C5-C6-C7 116°; C8-C9-O10-C11 103°; C9-O10-C11-F12 62°; C5 on C6 equatorial; O10 on C9 equatorial	0.00
2	H19-N1-C2-C3 -27°; C4-C5-C6-C7 -60°; C8-C9-O10-C11 175°; C9-O10-C11-F12 80°; C5 on C6 equatorial; O10 on C9 equatorial	3.39
3	H19-N1-C2-C3 -27°; C4-C5-C6-C7 -61°; C8-C9-O10-C11 -85°; C9-O10-C11-F12 168°; C5 on C6 equatorial; O10 on C9 equatorial	11.96
4	H19-N1-C2-C3 157°; C4-C5-C6-C7 -54°; C8-C9-O10-C11 103°; C9-O10-C11-F12 -177°	25.54
5	H19-N1-C2-C3 -155°; C4-C5-C6-C7 116°; C8-C9-O10-C11 98°; C9-O10-C11-F12 -58°	25.58